Distorted molecules: computed positions (bohr) and forces (hartree/bohr, ±0.00018); atoms in the order of the SMILES, hydrogens last

# N#Cc1ccc([C@@H]2COCO2)cc1

Energy above the relaxed shape: 0.0272 hartree

{"atoms": ["N", "C", "C", "C", "C", "C", "C", "C", "O", "C", "O", "C", "C", "H", "H", "H", "H", "H", "H", "H", "H", "H"],
 "positions": [[9.254, 1.454, -4.08], [7.139, 1.281, -3.414], [4.695, 0.989, -2.494], [3.87, -1.369, -1.404], [1.444, -1.718, -0.599], [-0.304, 0.446, -0.649], [-2.848, 0.122, 0.388], [-3.072, 0.682, 3.323], [-3.078, -1.774, 4.254], [-4.59, -3.028, 2.559], [-3.833, -2.313, 0.159], [0.602, 2.717, -1.736], [2.934, 2.921, -2.66], [5.236, -2.955, -1.403], [0.839, -3.391, 0.202], [-4.2, 1.407, -0.654], [-1.362, 1.613, 3.957], [-4.741, 1.634, 3.769], [-4.301, -5.17, 2.798], [-6.622, -2.702, 2.888], [-0.814, 4.273, -1.842], [3.58, 4.685, -3.396]],
 "forces": [[-0.0356, -0.0017, 0.0091], [0.0631, 0.0026, -0.0164], [-0.0431, -0.0339, 0.0214], [0.0347, 0.0027, -0.022], [-0.0231, 0.0748, -0.0046], [0.0582, -0.0341, -0.0165], [-0.0438, 0.0473, -0.0015], [0.0444, -0.0119, -0.0325], [0.0004, -0.0075, 0.0186], [-0.0113, -0.0672, 0.0134], [0.0065, -0.0091, -0.0096], [-0.0842, -0.0133, 0.0291], [0.0502, 0.0143, -0.0112], [-0.0105, 0.0122, 0.0028], [-0.0112, -0.0329, 0.0121], [0.0153, -0.0064, 0.0097], [-0.0034, 0.0052, 0.0054], [-0.0272, 0.0189, 0.0072], [-0.0011, 0.0322, -0.0041], [0.0031, 0.009, -0.0024], [0.0178, -0.01, -0.001], [0.0006, 0.0088, -0.0071]]}

# O=C(O)Cc1ccc(-c2ccc(Cl)cc2)[nH]1

Energy above the relaxed shape: 0.0820 hartree

{"atoms": ["O", "C", "O", "C", "C", "C", "C", "C", "C", "C", "C", "C", "Cl", "C", "C", "N", "H", "H", "H", "H", "H", "H", "H", "H", "H", "H"],
 "positions": [[-1.828, 4.198, 4.598], [0.249, 4.632, 5.632], [0.845, 6.693, 6.639], [2.564, 2.834, 5.172], [2.686, 1.564, 2.647], [4.712, 0.797, 1.325], [3.755, -0.522, -1.005], [1.155, -0.622, -0.601], [-0.755, -1.781, -2.296], [-2.985, -2.522, -1.475], [-4.876, -3.669, -2.834], [-4.199, -3.957, -5.364], [-6.468, -5.473, -7.485], [-1.924, -3.269, -6.377], [-0.288, -2.286, -4.81], [0.694, 0.521, 1.62], [-0.614, 7.532, 6.848], [2.509, 1.598, 6.803], [4.385, 4.069, 5.29], [6.585, 1.256, 1.805], [4.822, -1.366, -2.308], [-3.57, -2.193, 0.464], [-6.661, -3.95, -2.235], [-1.516, -3.761, -8.401], [1.664, -1.631, -5.603], [-1.16, 1.14, 2.092]],
 "forces": [[0.0308, 0.0087, 0.0358], [-0.0156, -0.089, -0.1038], [0.0748, 0.0163, 0.0352], [0.0191, 0.0477, 0.0086], [0.0171, 0.0049, 0.0454], [0.005, -0.0134, -0.058], [-0.0339, 0.0481, 0.1032], [0.0279, -0.0174, -0.0409], [0.0518, 0.0175, 0.0044], [-0.0735, -0.007, 0.0728], [0.0643, 0.0158, -0.0687], [-0.0604, -0.0326, -0.0117], [0.0177, 0.0138, 0.0177], [-0.0328, -0.0419, -0.0663], [0.1207, 0.0575, 0.0017], [-0.1225, 0.0066, -0.0055], [-0.071, 0.053, 0.0116], [0.0058, -0.0106, 0.0001], [-0.0336, -0.0223, 0.0046], [0.0199, 0.0018, 0.0006], [0.0365, -0.03, -0.0507], [0.0084, 0.0026, 0.0046], [-0.0528, -0.015, 0.0236], [-0.0036, 0.0109, 0.0253], [-0.0373, -0.0143, 0.0152], [0.0371, -0.0116, -0.0047]]}